# Enthalpies of isomers, computed (isolated molecules, 298.15 K)

## C5H10N2O (±0.016 eV)

| isomer | enthalpy above the lowest of these (eV) |
| --- | --- |
| NC(=O)[C@@H]1CCCN1 | 0.000 |
| C1C[C@@H]2NCO[C@@H]2N1 | 1.038 |
| CC(=O)NC1CNC1 | 1.147 |
| O/N=C/[C@@H]1CCNC1 | 2.411 |

## C6H7F3O2 (±0.009 eV)

| isomer | enthalpy above the lowest of these (eV) |
| --- | --- |
| O=C[C@@H]1CO[C@@H](C(F)(F)F)C1 | 0.000 |
| O=C[C@@H]1CO[C@H](C(F)(F)F)C1 | 0.075 |

## C7H15NO2 (±0.02 eV)

| isomer | enthalpy above the lowest of these (eV) |
| --- | --- |
| CC(=O)OCNCC(C)C | 0.000 |
| CC(=O)OC[C@@H](C)CCN | 0.061 |
| CN[C@@H]1CCO[C@@H](O)CC1 | 0.869 |
| COC1CCN(CO)CC1 | 1.122 |
| COC/C(=N\O)C(C)(C)C | 2.376 |
| CC(C)C[C@@H](C)C[N+](=O)[O-] | 2.670 |